# Computed geometry (isolated molecules, Å, at the energy minimum)

## OB(O)c1sccc1Sc1ccccc1, C10H9BO2S2

24
C10H9BO2S2
S -0.577 -1.385 -0.792
C -0.773 0.345 -1.137
C -1.141 -1.074 1.928
C -1.115 3.019 -1.833
H -2.166 -0.813 1.714
O 2.521 -2.070 -0.668
B 2.403 -2.033 0.682
H -2.304 2.275 -3.460
C -1.544 0.683 -2.249
C -1.706 2.018 -2.598
H 0.109 3.447 -0.123
H -1.250 4.057 -2.100
H -1.102 -0.987 4.122
H 1.687 -1.863 -1.110
H 0.425 1.079 0.489
C -0.354 2.676 -0.722
C -0.605 -1.157 3.181
C 1.072 -1.683 1.423
C -0.173 1.342 -0.373
S 1.041 -1.607 3.139
C -0.179 -1.373 0.925
O 3.488 -2.301 1.461
H 4.262 -2.501 0.932
H -2.019 -0.095 -2.831

Rotational constants (GHz): 0.852, 0.306, 0.274

## N#CCC(=O)CC(=O)CC#N, C7H6N2O2

17
C7H6N2O2
C 0.191 -1.192 1.732
C -1.199 1.232 -1.521
H 1.935 0.502 -0.106
C 0.896 0.247 -0.316
C 0.138 0.137 0.990
N -2.142 -1.140 -0.967
H 0.890 -0.715 -0.833
H -0.573 -1.831 1.279
C -1.772 -0.080 -1.240
O -0.519 1.052 1.422
O 0.950 2.212 -1.673
N 2.529 -2.340 1.507
C 1.488 -1.852 1.623
H -0.072 -1.025 2.773
H -1.697 1.977 -0.900
H -1.344 1.502 -2.564
C 0.301 1.314 -1.207

Rotational constants (GHz): 1.604, 0.786, 0.666

## O=S(=O)(N[C@@]12CC[C@@H]1CNC2)[C@H]1CCC[C@@H]2C[C@@H]21, C13H22N2O2S

40
C13H22N2O2S
H 4.974 -1.391 -1.664
C -1.480 -0.195 1.895
C 3.882 0.398 0.471
O 0.132 1.542 -2.065
S 0.070 1.075 -0.713
H 3.777 -0.560 0.962
H 4.605 1.188 -1.447
N -1.216 0.055 -0.643
H -5.189 -1.014 0.816
O 0.006 2.001 0.376
H 4.435 1.136 1.032
H -3.480 -0.937 -0.879
C -4.350 0.882 0.905
H -1.678 0.055 -1.542
C -2.265 1.030 2.419
H -2.627 2.201 0.550
H -1.628 1.845 2.747
N -4.311 -0.575 1.057
C 3.991 0.403 -1.026
H 2.542 1.935 -0.357
H -2.928 -2.037 0.407
C -2.884 1.258 1.021
H 3.022 -2.225 -0.397
H -1.733 -1.148 2.357
C -3.225 -1.011 0.191
H 1.436 -0.643 -2.472
H 1.267 -0.437 0.552
H 2.858 -2.688 -2.077
C 1.469 0.003 -0.428
C 4.010 -0.895 -1.797
H -4.967 1.332 1.682
H -2.999 0.795 3.187
C 1.537 -1.097 -1.483
C 2.720 0.869 -0.363
C -2.115 -0.008 0.499
H -4.740 1.192 -0.076
C 2.871 -1.830 -1.405
H 0.702 -1.783 -1.343
H 3.912 -0.667 -2.861
H -0.403 -0.055 1.914

Rotational constants (GHz): 0.945, 0.217, 0.210

## O=S(=O)(N[C@@]12CC[C@@H]1CNC2)[C@H]1CCC[C@H]2C[C@H]21, C13H22N2O2S

40
C13H22N2O2S
H 1.806 -2.806 0.331
H 0.156 0.579 -1.890
O -0.456 -1.441 -0.261
H 2.870 -1.870 3.753
H 0.157 2.957 -2.802
H -1.856 1.725 0.088
H 0.916 0.440 3.900
C -2.697 0.551 -1.483
H 0.344 -2.492 2.213
C 2.206 -0.189 0.777
C -0.307 1.417 -1.364
N -0.124 0.214 1.583
C 1.836 -1.564 3.611
C -1.535 0.938 -0.599
S -1.165 -0.439 0.479
H 3.775 -1.407 0.231
H -3.640 0.486 -0.962
H -0.650 0.409 2.424
C -0.725 2.492 -2.361
H 2.903 -3.278 1.655
C 1.670 -0.061 3.291
C 1.167 -0.408 1.871
C -1.607 1.904 -3.459
H -2.025 2.710 -4.062
N 3.150 -1.280 1.014
H -1.271 3.277 -1.831
O -2.379 -0.763 1.167
H -0.986 1.304 -4.128
H -3.727 1.302 -3.271
H 2.695 0.782 0.871
H -1.508 -0.788 -2.791
C 1.276 -1.934 2.219
H 2.584 0.529 3.303
C -2.504 -0.406 -2.624
H 1.237 -1.915 4.448
C 2.308 -2.463 1.242
H 1.718 -0.256 -0.200
C -2.739 1.050 -2.912
H 0.424 1.804 -0.655
H -3.298 -1.111 -2.816

Rotational constants (GHz): 0.862, 0.241, 0.224